# Geometry of C=C(C)CC(=N)[Si](C)(C)C, C8H17NSi, calculated (isolated molecules, Å, at the energy minimum)

Rotational constants (GHz): 1.504, 0.810, 0.716

27
C8H17NSi
H -3.029 0.718 -0.312
H 1.010 -2.038 1.115
H -0.512 0.716 -2.716
C -1.185 -1.835 -1.783
H 2.812 0.786 2.376
H 0.032 2.737 1.223
H 3.010 1.713 0.889
Si 0.881 0.429 0.890
H 2.574 0.253 -1.287
C -0.660 0.653 -1.636
H -1.259 1.548 1.426
H -1.923 -2.591 -1.523
H -1.092 1.595 -1.289
C 0.706 0.472 -1.006
C 0.388 -1.250 1.542
C -0.207 1.753 1.629
H 0.508 -1.283 2.626
H -0.079 1.798 2.712
H 3.332 -0.024 0.906
C -1.603 -0.476 -1.307
C -2.740 -0.272 -0.638
H -0.653 -1.472 1.308
N 1.702 0.355 -1.808
C 2.675 0.757 1.293
H -3.413 -1.088 -0.414
H -0.225 -2.120 -1.350
H -1.049 -1.833 -2.866